Calculated positions (nm), relaxed positions (nm), forces (kJ/mol/nm, ±9) and work on the way back, half of force times distance (kJ/mol), distorted molecules. Atoms in the order of the SMILES, hydrogens last

**COc1ccc(-c2cccnc2[S@](C)=O)cc1**

30
positions, relaxed positions, forces, work
C 0.1350 -0.0572 -0.4915 0.1356 -0.0563 -0.4901 -473 -501 1310 0.5
O 0.1084 -0.1581 -0.3942 0.1113 -0.1568 -0.3935 34 250 -33 0.2
C 0.0640 -0.1161 -0.2718 0.0635 -0.1160 -0.2732 -53 536 -692 0.5
C 0.0405 -0.2156 -0.1806 0.0405 -0.2173 -0.1797 -63 -621 864 0.9
C -0.0057 -0.1849 -0.0534 -0.0084 -0.1858 -0.0544 -447 941 -245 0.3
C -0.0338 -0.0496 -0.0174 -0.0345 -0.0529 -0.0184 476 -1264 -642 2.2
C -0.0882 -0.0237 0.1160 -0.0900 -0.0229 0.1153 -682 -613 116 0.3
C -0.2022 -0.0961 0.1597 -0.2019 -0.0928 0.1612 200 1335 1292 3.2
C -0.2564 -0.0610 0.2859 -0.2560 -0.0635 0.2853 -719 -2220 -1579 3.1
C -0.1968 0.0318 0.3632 -0.1963 0.0359 0.3618 1285 1985 194 4.3
N -0.0899 0.1028 0.3240 -0.0884 0.1028 0.3217 925 -792 -1188 2.1
C -0.0329 0.0695 0.2035 -0.0371 0.0734 0.2025 -1354 780 1464 3.6
S 0.1088 0.1676 0.1488 0.1093 0.1671 0.1495 491 -877 350 0.5
C 0.1669 0.2113 0.3106 0.1672 0.2140 0.3120 -604 1311 620 2.1
O 0.0593 0.2921 0.0887 0.0601 0.2918 0.0849 -385 681 -358 0.4
C -0.0103 0.0504 -0.1130 -0.0114 0.0471 -0.1126 -166 -1456 1104 2.7
C 0.0368 0.0165 -0.2365 0.0372 0.0163 -0.2395 640 -160 -1361 2.2
H 0.2081 0.0092 -0.4550 0.2105 0.0148 -0.4551 879 907 459 3.6
H 0.0468 -0.0041 -0.5155 0.0439 -0.0030 -0.5155 -978 598 -222 1.7
H 0.1719 -0.1026 -0.5778 0.1729 -0.1080 -0.5780 476 -985 -1136 3.0
H 0.0602 -0.3178 -0.2081 0.0621 -0.3194 -0.2075 24 -125 -64 0.1
H -0.0269 -0.2666 0.0143 -0.0247 -0.2648 0.0177 89 149 172 0.5
H -0.2513 -0.1702 0.0986 -0.2467 -0.1681 0.0978 104 4 -170 0.3
H -0.3447 -0.1119 0.3241 -0.3432 -0.1156 0.3219 171 61 -203 0.2
H -0.2350 0.0638 0.4579 -0.2358 0.0628 0.4589 -333 -136 395 0.4
H 0.1934 0.1270 0.3710 0.1938 0.1246 0.3680 73 -632 148 0.6
H 0.0877 0.2705 0.3629 0.0894 0.2701 0.3629 610 -522 -503 0.6
H 0.2544 0.2738 0.2955 0.2553 0.2753 0.2940 34 16 -126 0.1
H -0.0278 0.1508 -0.0880 -0.0314 0.1504 -0.0876 -243 1165 182 0.2
H 0.0555 0.0947 -0.3077 0.0536 0.0964 -0.3099 -10 189 -149 0.3

Sum of the work: 41.0 kJ/mol. Energy above the relaxed shape: 41.1 kJ/mol

**COC(=O)/C=C/C=C\C(=O)O**

19
positions, relaxed positions, forces, work
C 0.2619 -0.3054 0.1464 0.2619 -0.3061 0.1468 -27 -296 74 0.1
O 0.1299 -0.2449 0.1396 0.1317 -0.2469 0.1405 797 -1380 346 2.3
C 0.1242 -0.1405 0.0605 0.1247 -0.1368 0.0636 -468 2304 -166 3.9
O 0.2184 -0.0882 0.0050 0.2188 -0.0905 0.0043 -111 -612 -52 0.7
C -0.0137 -0.0798 0.0619 -0.0128 -0.0827 0.0630 576 -2031 647 3.6
C -0.0405 0.0283 -0.0091 -0.0429 0.0275 -0.0075 -1797 645 505 2.3
C -0.1798 0.0801 -0.0054 -0.1780 0.0801 -0.0082 1529 612 -1052 2.8
C -0.2227 0.1887 -0.0718 -0.2226 0.1888 -0.0738 -97 293 -103 0.1
C -0.1374 0.2768 -0.1567 -0.1396 0.2762 -0.1589 -1984 -3 164 2.0
O -0.0231 0.2637 -0.1831 -0.0218 0.2654 -0.1821 1941 -237 -244 0.9
O -0.2123 0.3768 -0.2091 -0.2144 0.3758 -0.2111 -285 75 136 0.1
H 0.3338 -0.2340 0.1889 0.3335 -0.2355 0.1879 -271 -248 -295 0.4
H 0.2937 -0.3398 0.0467 0.2945 -0.3360 0.0475 -120 384 398 0.8
H 0.2521 -0.3930 0.2115 0.2515 -0.3923 0.2115 -107 385 -127 0.2
H -0.0873 -0.1365 0.1221 -0.0869 -0.1355 0.1215 316 579 -502 0.5
H 0.0364 0.0802 -0.0619 0.0338 0.0776 -0.0645 205 164 -353 0.0
H -0.2532 0.0264 0.0487 -0.2504 0.0252 0.0509 -365 -593 542 0.4
H -0.3276 0.2157 -0.0674 -0.3265 0.2170 -0.0658 165 53 24 0.1
H -0.1552 0.4297 -0.2660 -0.1544 0.4287 -0.2651 106 -94 58 0.1

Sum of the work: 21.4 kJ/mol. Energy above the relaxed shape: 21.5 kJ/mol

**C#CCCC(Cl)Cl**

13
positions, relaxed positions, forces, work
C -0.0267 -0.0323 -0.2674 -0.0375 -0.0363 -0.2544 -1613 -1122 -227 9.5
C -0.0004 0.0188 -0.1596 0.0114 0.0205 -0.1601 2464 319 1156 14.5
C 0.0772 0.0775 -0.0343 0.0690 0.0848 -0.0421 -4956 3093 -3435 45.0
C 0.0736 -0.0038 0.0825 0.0650 -0.0064 0.0807 -1918 -1075 1213 8.6
C -0.0622 -0.0496 0.1278 -0.0756 -0.0471 0.1187 -2518 2153 -5888 46.4
Cl -0.1672 0.0837 0.1696 -0.1724 0.0941 0.1666 -728 1900 186 11.5
Cl -0.0610 -0.1471 0.2511 -0.0715 -0.1653 0.2510 683 -4462 5016 36.8
H -0.0862 -0.0953 -0.3396 -0.0802 -0.0849 -0.3386 1227 1292 966 10.9
H 0.0188 0.1802 -0.0219 0.0151 0.1773 -0.0214 1033 -1893 285 0.9
H 0.1735 0.1100 -0.0503 0.1725 0.1116 -0.0626 2090 273 -1194 6.5
H 0.1151 0.0473 0.1643 0.1113 0.0435 0.1658 866 480 1083 -1.7
H 0.1201 -0.0947 0.0638 0.1209 -0.0978 0.0603 1466 -1546 -157 3.3
H -0.1301 -0.0961 0.0440 -0.1281 -0.0938 0.0361 1905 589 992 -1.3

Sum of the work: 190.7 kJ/mol. Energy above the relaxed shape: 179.9 kJ/mol

**C=C(C)/C=C(\O)Cc1ccc(C#N)cc1**

28
positions, relaxed positions, forces, work
C -0.1457 -0.0499 0.3508 -0.1457 -0.0499 0.3508 -9 84 136 0.0
C -0.1685 -0.0343 0.2194 -0.1685 -0.0343 0.2194 65 38 -164 0.0
C -0.3051 -0.0547 0.1607 -0.3051 -0.0547 0.1607 -21 -12 19 0.0
C -0.0635 0.0029 0.1235 -0.0635 0.0029 0.1235 -63 -134 -41 0.0
C 0.0279 0.0991 0.1437 0.0279 0.0991 0.1437 -172 111 448 0.0
O 0.0373 0.1736 0.2570 0.0373 0.1736 0.2570 -3194 -1147 2669 0.0
C 0.1321 0.1429 0.0450 0.1321 0.1429 0.0450 25 59 -20 0.0
C 0.1318 0.0656 -0.0836 0.1318 0.0656 -0.0836 20 -28 2 0.0
C 0.2038 -0.0533 -0.0947 0.2038 -0.0533 -0.0947 -9 13 17 0.0
C 0.2015 -0.1275 -0.2118 0.2015 -0.1275 -0.2118 -17 9 4 0.0
C 0.1259 -0.0825 -0.3202 0.1259 -0.0825 -0.3202 -6 0 -18 0.0
C 0.1222 -0.1591 -0.4414 0.1222 -0.1591 -0.4414 -1 -52 -67 0.0
N 0.1190 -0.2217 -0.5389 0.1190 -0.2217 -0.5389 5 53 65 0.0
C 0.0539 0.0367 -0.3108 0.0539 0.0367 -0.3108 4 0 5 0.0
C 0.0574 0.1097 -0.1929 0.0574 0.1097 -0.1929 -20 5 -18 0.0
H -0.2264 -0.0753 0.4183 -0.2264 -0.0753 0.4183 9 12 -5 0.0
H -0.0461 -0.0436 0.3927 -0.0461 -0.0436 0.3927 14 -61 -8 0.0
H -0.3019 -0.1328 0.0845 -0.3019 -0.1328 0.0845 7 8 4 0.0
H -0.3400 0.0363 0.1118 -0.3400 0.0363 0.1118 9 -5 2 0.0
H -0.3773 -0.0837 0.2368 -0.3773 -0.0837 0.2368 8 -2 -6 0.0
H -0.0654 -0.0445 0.0264 -0.0654 -0.0445 0.0264 -22 -7 -3 0.0
H -0.0496 0.1425 0.3273 -0.0351 0.1478 0.3156 3355 1065 -3025 44.8
H 0.2295 0.1343 0.0938 0.2295 0.1343 0.0938 -8 -3 -1 0.0
H 0.1167 0.2492 0.0255 0.1167 0.2492 0.0255 2 8 -1 0.0
H 0.2618 -0.0884 -0.0103 0.2618 -0.0884 -0.0103 5 0 4 0.0
H 0.2572 -0.2196 -0.2199 0.2572 -0.2196 -0.2199 8 -10 -5 0.0
H -0.0039 0.0711 -0.3954 -0.0039 0.0711 -0.3954 6 -4 10 0.0
H 0.0012 0.2018 -0.1853 0.0012 0.2018 -0.1853 0 1 1 0.0

Sum of the work: 44.8 kJ/mol. Energy above the relaxed shape: 56.8 kJ/mol

**O=C(O)CC(O)(O)B(O)O**

17
positions, relaxed positions, forces, work
O 0.1523 0.1530 0.0692 0.1484 0.1556 0.0759 -3533 -1435 2654 13.9
C 0.0523 0.1092 0.1363 0.0518 0.1147 0.1364 2685 3663 -845 9.4
O -0.0068 0.1908 0.2343 -0.0080 0.1881 0.2309 681 -1965 -1657 5.1
C -0.0110 -0.0231 0.1231 -0.0124 -0.0197 0.1178 -444 572 -1192 4.4
C -0.0621 -0.0468 -0.0252 -0.0595 -0.0422 -0.0262 4023 4139 -364 14.9
O -0.1325 0.0810 -0.0719 -0.1317 0.0722 -0.0707 2120 -1768 168 8.7
O -0.1408 -0.1479 -0.0210 -0.1451 -0.1536 -0.0174 -3298 -3096 990 17.7
B 0.0572 -0.0692 -0.1344 0.0544 -0.0662 -0.1375 238 1705 850 0.9
O 0.1740 -0.0028 -0.1399 0.1733 -0.0041 -0.1424 -511 -3751 -3978 7.6
O 0.0261 -0.1552 -0.2290 0.0203 -0.1590 -0.2315 -287 -1743 -1985 6.6
H 0.0416 0.2729 0.2307 0.0399 0.2719 0.2351 333 501 -41 -0.6
H 0.0678 -0.0935 0.1472 0.0599 -0.0963 0.1458 -259 -509 188 1.6
H -0.0965 -0.0227 0.1896 -0.0987 -0.0285 0.1836 -7 -532 197 1.0
H -0.2099 0.0645 -0.0231 -0.2169 0.0701 -0.0259 -2055 391 704 7.3
H -0.1501 -0.1902 -0.1055 -0.1478 -0.1943 -0.1047 76 -182 -662 0.2
H 0.1808 0.0550 -0.0737 0.1845 0.0603 -0.0704 720 3794 4139 18.2
H 0.0897 -0.1652 -0.3026 0.0877 -0.1688 -0.2990 -484 214 835 1.6

Sum of the work: 118.5 kJ/mol. Energy above the relaxed shape: 116.6 kJ/mol